Calculated enthalpies of isomers (isolated molecules, 298.15 K, ±1.3 kJ/mol):

C14H16O2:

isomer: enthalpy above the lowest of these (kJ/mol)
- COc1ccc(/C=C/C(=O)CC2CC2)cc1: 0
- COc1ccc(/C=C\C(=O)CC2CC2)cc1: 17

C11H23FN4O:

- C[C@H]1[C@@H]2[C@H](CO)CCN[C@@H]2N1[C@@H](C)[C@@H](F)NN: 0
- C[C@H]1[C@@H]2[C@H](CO)CCN[C@H]2N1[C@H](C)[C@@H](F)NN: 24
- C[C@H]1[C@@H]2[C@H](CO)CCN[C@H]2N1[C@H](C)[C@H](F)NN: 43
- C[C@H]1[C@H]2[C@@H](CO)CCN[C@@H]2N1[C@H](C)[C@H](F)NN: 50

C19H33PS:

- CC[C@@H]1CC[C@](Cc2sccc2P(C)C)(CC(C)C)CC1: 0
- CC[C@@H]1CC[C@@](Cc2sccc2P(C)C)(CC(C)C)CC1: 9

C13H18OS:

- CC(=O)C[C@@H]1CC[C@@H](c2cccs2)CC1: 0
- CC(=O)C[C@@H]1CC[C@H](c2cccs2)CC1: 9

C15H21N3OS:

- N[C@H]1CS[C@H](NC(=O)c2ccccc2)[C@H]2CNCC[C@@H]21: 0
- N[C@H]1CS[C@H](NC(=O)c2ccccc2)[C@@H]2CNCC[C@H]21: 2
- N[C@H]1CS[C@@H](NC(=O)c2ccccc2)[C@H]2CNCC[C@H]21: 17
- N[C@H]1CS[C@H](NC(=O)c2ccccc2)[C@H]2CNCC[C@H]21: 19

C5H8O4S:

- CC(=O)[C@H](O)C(=O)OCS: 0
- CS[C@H](O)C(=O)OCC=O: 39

C16H30N3P:

- C#CCN([C@H]1CNCCC[C@H]1P(C)C)[C@@H]1C[C@H]1N(C)C: 0
- C#CCN([C@H]1CNCCC[C@@H]1P(C)C)[C@@H]1C[C@H]1N(C)C: 12
- C#CCN([C@H]1CNCCC[C@@H]1P(C)C)[C@H]1C[C@H]1N(C)C: 25
- C#CCN([C@H]1CNCCC[C@H]1P(C)C)[C@@H]1C[C@@H]1N(C)C: 26

C9H19N:

- C/N=C(\CC(C)C)C(C)C: 0
- C=C(C)C[C@H](CN)C(C)C: 18
- CN(C)C/C=C/C(C)(C)C: 54